## Electron affinities of radicals, computed (isolated molecules, 298.15 K, from a machine-learned potential, ±3 kJ/mol)

radical,anion,electron affinity (kJ/mol)
CC(c1ccc2cc(C([O])=O)ncc2c1)C1CCCC1,CC(c1ccc2cc(C(=O)[O-])ncc2c1)C1CCCC1,336